**Enthalpies of isomers (calculated, isolated molecules, 298.15 K, ±0.8 kJ/mol)**

C6H12N2OS

isomer              enthalpy above the lowest of these (kJ/mol)
CC(=O)NCN(C)/C=C/S  0
CC(=O)NCN(C)/C=C\S  5

C8H15N

isomer                  enthalpy above the lowest of these (kJ/mol)
C1CCC[C@H]2N[C@H]2CC1   0
C1CCC[C@@H]2N[C@H]2CC1  18